Computed reaction thermochemistry (gas phase, 298.15 K, from a machine-learned potential, ±2 kJ/mol):

reaction,reaction enthalpy (kJ/mol)
COOC(=O)CF + C -> CCF + COOC=O,10.9
COOC(=O)CF + ClCl -> COOC(=O)C(F)Cl + Cl,-111.7
COOC(=O)CF + [H][H] -> CO + O=C(O)CF,-312.3
COOC(=O)CF + ClCl -> O=C(CF)OOCCl + Cl,-122.4
COOC(=O)CF + C -> CF + COOC(C)=O,-4.4